Reaction thermochemistry (calculated, gas phase, 298.15 K, from a machine-learned potential, ±4 kJ/mol)

reaction	ΔH (kJ/mol)	ΔG (kJ/mol)	log10 K
CC(=O)ON1CCC(c2ccc([N+](=O)[O-])cc2)CC1=O + O → CC(=O)ON1CCC(c2ccccc2)CC1=O + O[N+](=O)[O-]	126	121	-21.1
CC(=O)ON1C(=O)CC(c2ccccc2)CC1Cl + Cl → CC(=O)ON1CCC(c2ccccc2)CC1=O + ClCl	122	121	-21.2
FC(F)(F)OC1(F)CC(Cl)NCCCC1Br + Cl → FC(F)(F)OC1(F)CCNCCCC1Br + ClCl	137	135	-23.6
FC(F)(F)OC1(F)CCNC(Cl)CCC1Br + Cl → FC(F)(F)OC1(F)CCNCCCC1Br + ClCl	149	147	-25.8
CS(=O)(=O)c1cnc(-c2ccc([N+](=O)[O-])cc2)nc1 + O → CS(=O)(=O)c1cnc(-c2ccccc2)nc1 + O[N+](=O)[O-]	124	118	-20.6
O=S(=O)(CCl)c1cnc(-c2ccccc2)nc1 + Cl → CS(=O)(=O)c1cnc(-c2ccccc2)nc1 + ClCl	96	93	-16.3
NC(Cl)C1CN(Cl)CCO1 + Cl → NCC1CN(Cl)CCO1 + ClCl	137	134	-23.5
NCC1CN(Cl)C(Cl)CO1 + Cl → NCC1CN(Cl)CCO1 + ClCl	127	125	-21.8